# Reaction enthalpies from bond strengths (computed, isolated molecules, 298.15 K, bond dissociation enthalpies in kJ/mol, ±1.8 kJ/mol)

CC(O)(O)Cl + F -> CC(O)(F)Cl + O: ΔH 0.3 kJ/mol
  broken: C-O in CC(O)(O)Cl 415.0, F-H in F 570.3
  formed: C-F in CC(O)(F)Cl 488.6, O-H in O 496.4